## Computed conformers (isolated molecules, atoms numbered as in the SMILES, hydrogens last, from a machine-learned potential, ±0.4 kJ/mol)

### C#CC[C@H](Br)CCl

{"conformer": "1", "shape": "C2-C3-C4-Br5 67°; C3-C4-C6-Cl7 -64°", "delta_e_kj_per_mol": 0.0}
{"conformer": "2", "shape": "C2-C3-C4-Br5 -66°; C3-C4-C6-Cl7 -66°", "delta_e_kj_per_mol": 2.7}
{"conformer": "3", "shape": "C2-C3-C4-Br5 -175°; C3-C4-C6-Cl7 57°", "delta_e_kj_per_mol": 3.3}
{"conformer": "4", "shape": "C2-C3-C4-Br5 -173°; C3-C4-C6-Cl7 -172°", "delta_e_kj_per_mol": 5.5}
{"conformer": "5", "shape": "C2-C3-C4-Br5 69°; C3-C4-C6-Cl7 -169°", "delta_e_kj_per_mol": 9.1}

### C#CC[C@H](Br)CN

{"conformer": "1", "shape": "C2-C3-C4-Br5 -172°; C3-C4-C6-N7 57°; C4-C6-N7-H14 73°", "delta_e_kj_per_mol": 0.0}
{"conformer": "2", "shape": "C2-C3-C4-Br5 -173°; C3-C4-C6-N7 -177°; C4-C6-N7-H14 -57°", "delta_e_kj_per_mol": 1.1}
{"conformer": "3", "shape": "C2-C3-C4-Br5 -174°; C3-C4-C6-N7 -174°; C4-C6-N7-H14 173°", "delta_e_kj_per_mol": 1.1}
{"conformer": "4", "shape": "C2-C3-C4-Br5 -66°; C3-C4-C6-N7 -178°; C4-C6-N7-H14 -60°", "delta_e_kj_per_mol": 5.1}
{"conformer": "5", "shape": "C2-C3-C4-Br5 67°; C3-C4-C6-N7 -175°; C4-C6-N7-H14 -61°", "delta_e_kj_per_mol": 5.1}

### C#CC[C@H](Br)CN(C)C

{"conformer": "1", "shape": "C2-C3-C4-Br5 67°; C3-C4-C6-N7 -60°; C4-C6-N7-C8 157°", "delta_e_kj_per_mol": 0.0}
{"conformer": "2", "shape": "C2-C3-C4-Br5 -67°; C3-C4-C6-N7 -58°; C4-C6-N7-C8 168°", "delta_e_kj_per_mol": 1.2}
{"conformer": "3", "shape": "C2-C3-C4-Br5 -173°; C3-C4-C6-N7 54°; C4-C6-N7-C8 -120°", "delta_e_kj_per_mol": 4.5}
{"conformer": "4", "shape": "C2-C3-C4-Br5 -171°; C3-C4-C6-N7 -178°; C4-C6-N7-C8 68°", "delta_e_kj_per_mol": 4.6}
{"conformer": "5", "shape": "C2-C3-C4-Br5 68°; C3-C4-C6-N7 -174°; C4-C6-N7-C8 72°", "delta_e_kj_per_mol": 7.7}